Tautomeric equilibria (calculated, gas phase, 298.15 K, from a machine-learned potential, ±1.9 kJ/mol)

tautomer A,tautomer B,ΔH (A to B) (kJ/mol),ΔG (A to B) (kJ/mol),B at equilibrium (%)
N=C(O)c1cnc(Cl)cn1,NC(=O)c1cnc(Cl)cn1,-55,-56,>99
N=C1C=NC(=C(N)O)C=N1,NC(=O)c1cnc(N)cn1,-129,-130,>99
N=C(O)c1cnc(N)cn1,NC(=O)c1cnc(N)cn1,-51,-54,>99
N=C(O)c1c[nH]c(=N)cn1,NC(=O)c1cnc(N)cn1,-108,-110,>99
N=c1cnc(C(N)=O)c[nH]1,NC(=O)c1cnc(N)cn1,-53,-53,>99
N=C(O)C1C=NC(=O)C=N1,NC(=O)c1cnc(O)cn1,-166,-166,>99
N=C(O)c1cnc(O)cn1,NC(=O)c1cnc(O)cn1,-55,-57,>99
NC(=O)C1C=NC(=O)C=N1,NC(=O)c1cnc(O)cn1,-108,-106,>99
NC(=O)c1c[nH]c(=O)cn1,NC(=O)c1cnc(O)cn1,-1,-1,58
N=C(O)c1cnc(CN)cn1,NCc1cnc(C(N)=O)cn1,-50,-52,>99
N=c1cnc(CN)c[nH]1,NCc1cnc(N)cn1,-55,-56,>99
NCc1c[nH]c(=S)cn1,NCc1cnc(S)cn1,-9,-11,99
N=c1cnc(C(=O)O)c[nH]1,Nc1cnc(C(=O)O)cn1,-54,-55,>99
N=C1C=NC(C(=O)O)C=N1,Nc1cnc(C(=O)O)cn1,-126,-125,>99
N=C1C=NC(=C(O)O)C=N1,Nc1cnc(C(=O)O)cn1,-137,-137,>99
N=c1cnc(C(F)(F)F)c[nH]1,Nc1cnc(C(F)(F)F)cn1,-57,-57,>99
N=C1C=NC(=CO)C=N1,Nc1cnc(C=O)cn1,-86,-87,>99
N=C1C=NC(C=O)C=N1,Nc1cnc(C=O)cn1,-130,-128,>99
N=c1cnc(C=O)c[nH]1,Nc1cnc(C=O)cn1,-53,-54,>99
N=c1cnc(CO)c[nH]1,Nc1cnc(CO)cn1,-60,-60,>99
N=c1cnc(F)c[nH]1,Nc1cnc(F)cn1,-76,-75,>99
N=c1cnc(S)c[nH]1,Nc1cnc(S)cn1,-66,-66,>99
N=C1C=NC(=S)CN1,Nc1cnc(S)cn1,-110,-111,>99
Nc1c[nH]c(=S)cn1,Nc1cnc(S)cn1,-26,-28,>99
NC1=NCC(=S)N=C1,Nc1cnc(S)cn1,-97,-97,>99